**Calculated bond lengths and angles of CC(=O)CCC(=O)OC(=O)Cc1cccs1 (gas phase, atoms numbered as in the SMILES, hydrogens last)**

| bond | length (Å) |
| --- | --- |
| C1-C2 | 1.503 |
| C2=O3 | 1.212 |
| C2-C4 | 1.514 |
| C4-C5 | 1.516 |
| C5-C6 | 1.507 |
| C6=O7 | 1.191 |
| C6-O8 | 1.391 |
| O8-C9 | 1.366 |
| C9=O10 | 1.197 |
| C9-C11 | 1.506 |
| C11-C12 | 1.505 |
| C12:C13 | 1.369 |
| C13:C14 | 1.421 |
| C14:C15 | 1.366 |
| C15:S16 | 1.710 |
| S16:C12 | 1.718 |
| C1-H17 | 1.090 |
| C1-H18 | 1.085 |
| C1-H19 | 1.091 |
| C4-H20 | 1.091 |
| C4-H21 | 1.092 |
| C5-H22 | 1.089 |
| C5-H23 | 1.088 |
| C11-H24 | 1.087 |
| C11-H25 | 1.088 |
| C13-H26 | 1.079 |
| C14-H27 | 1.079 |
| C15-H28 | 1.077 |

| angle | value (degrees) |
| --- | --- |
| C1-C2-O3 | 122.3 |
| C1-C2-C4 | 116.6 |
| O3-C2-C4 | 121.2 |
| C2-C4-C5 | 112.0 |
| C4-C5-C6 | 110.0 |
| C5-C6-O7 | 125.1 |
| C5-C6-O8 | 116.6 |
| O7-C6-O8 | 118.2 |
| C6-O8-C9 | 120.1 |
| O8-C9-O10 | 123.5 |
| O8-C9-C11 | 110.3 |
| O10-C9-C11 | 126.2 |
| C9-C11-C12 | 107.8 |
| C11-C12-C13 | 128.1 |